## Calculated bond strengths of BrC1CCCC1Br (gas phase, 298.15 K, from a machine-learned potential, ±1.8 kJ/mol)

bond: radicals formed; bond dissociation enthalpy (kJ/mol)
- C-H: BrC1C[CH]CC1Br + [H]; 407
- C-H: BrC1[CH]CCC1Br + [H]; 393
- C-H: Br[C]1CCCC1Br + [H]; 392
- C-Br: [Br] + BrC1[CH]CCC1; 275